Enthalpies of homolysis of NCc1ccc(O)cc1 (calculated, isolated molecules, 298.15 K, ±2 kJ/mol)

| bond | radicals formed | enthalpy of homolysis (kJ/mol) |
| --- | --- | --- |
| C-N | amino radical ([NH2]) + [CH2]c1ccc(O)cc1 | 304.6 |
| C-C | [CH2]N + Oc1cc[c]cc1 | 401.3 |
| C-O | NCc1cc[c]cc1 + hydroxyl radical ([OH]) | 466.0 |
| N-H | [NH]Cc1ccc(O)cc1 + hydrogen atom ([H]) | 418.5 |
| C-H | N[CH]c1ccc(O)cc1 + hydrogen atom ([H]) | 339.1 |
| C-H | NCc1[c]cc(O)cc1 + hydrogen atom ([H]) | 470.9 |
| C-H | NCc1c[c]c(O)cc1 + hydrogen atom ([H]) | 472.3 |
| O-H | NCc1ccc([O])cc1 + hydrogen atom ([H]) | 360.9 |